## Calculated conformers (gas phase, atoms numbered as in the SMILES, hydrogens last, from a machine-learned potential, ±0.1 kcal/mol)

### CO[C@H]1C=C[C@@H](C(C)C)C=C1

conformer: shape | energy above the lowest (kcal/mol)
1: C1-O2-C3-C4 -64°; C5-C6-C7-C8 61° | 0.00
2: C1-O2-C3-C4 -64°; C5-C6-C7-C8 -178° | 1.21
3: C1-O2-C3-C4 161°; C5-C6-C7-C8 -168° | 1.33
4: C1-O2-C3-C4 72°; C5-C6-C7-C8 -56° | 2.48

### CO[C@H]1C=C[C@H](C(C)C)C=C1

1: C1-O2-C3-C4 -62°; C5-C6-C7-C8 169° | 0.00
2: C1-O2-C3-C4 -63°; C5-C6-C7-C8 56° | 0.94
3: C1-O2-C3-C4 160°; C5-C6-C7-C8 64° | 1.12
4: C1-O2-C3-C4 159°; C5-C6-C7-C8 178° | 1.96

### COc1ccc(CC(=N)c2ccco2)cc1

1: C1-O2-C3-C4 0°; C5-C6-C7-C8 -48°; C6-C7-C8-N9 111°; C7-C8-C10-C11 1° | 0.00
2: C1-O2-C3-C4 -179°; C5-C6-C7-C8 -132°; C6-C7-C8-N9 -110°; C7-C8-C10-C11 -3° | 0.00
3: C1-O2-C3-C4 179°; C5-C6-C7-C8 51°; C6-C7-C8-N9 -107°; C7-C8-C10-C11 -2° | 0.04
4: C1-O2-C3-C4 -178°; C5-C6-C7-C8 89°; C6-C7-C8-N9 1°; C7-C8-C10-C11 -180° | 0.40
5: C1-O2-C3-C4 178°; C5-C6-C7-C8 112°; C6-C7-C8-N9 105°; C7-C8-C10-C11 172° | 1.86

### C=C/C=C(/C(=O)C(=C)C)c1ccc(C#N)cc1

1: C1-C2-C3-C4 -178°; C3-C4-C5-O6 139°; C4-C5-C7-C8 -27°; C3-C4-C10-C11 -121° | 0.00
2: C1-C2-C3-C4 -176°; C3-C4-C5-O6 35°; C4-C5-C7-C8 24°; C3-C4-C10-C11 -130° | 0.64

### C=C/C=C(\C(=O)C(=C)C)c1ccc(C#N)cc1

1: C1-C2-C3-C4 -180°; C3-C4-C5-O6 -74°; C4-C5-C7-C8 -8°; C3-C4-C10-C11 150° | 0.00
2: C1-C2-C3-C4 -179°; C3-C4-C5-O6 -106°; C4-C5-C7-C8 5°; C3-C4-C10-C11 28° | 0.48
3: C1-C2-C3-C4 179°; C3-C4-C5-O6 56°; C4-C5-C7-C8 -163°; C3-C4-C10-C11 32° | 1.85